Deprotonation enthalpies of CC(=O)ON1CCN(C(F)(F)F)CC1 (computed, gas phase, 298.15 K, ±0.03 eV)

ion formed,atom,deprotonation enthalpy (eV)
[CH2-]C(=O)ON1CCN(C(F)(F)F)CC1,C,15.786